Isomers (computed, isolated molecules, 298.15 K):

**C10H9FO3 (±0.2 kcal/mol)**

{"isomer": "O=C(/C=C\\[C@H](O)F)Oc1ccccc1", "delta_h_relative_to_the_lowest_isomer_listed_kcal_per_mol": 0.7}
{"isomer": "O=C(/C=C/[C@H](O)F)Oc1ccccc1", "delta_h_relative_to_the_lowest_isomer_listed_kcal_per_mol": 0.0}

**C6H8N2 (±0.4 kcal/mol)**

{"isomer": "CCc1ccnnc1", "delta_h_relative_to_the_lowest_isomer_listed_kcal_per_mol": 23.4}
{"isomer": "c1[nH]cc2c1CCN2", "delta_h_relative_to_the_lowest_isomer_listed_kcal_per_mol": 18.0}
{"isomer": "c1n[nH]c2c1CCC2", "delta_h_relative_to_the_lowest_isomer_listed_kcal_per_mol": 16.6}
{"isomer": "c1[nH]nc2c1CCC2", "delta_h_relative_to_the_lowest_isomer_listed_kcal_per_mol": 15.3}
{"isomer": "CNc1cccnc1", "delta_h_relative_to_the_lowest_isomer_listed_kcal_per_mol": 6.8}
{"isomer": "CNc1ccccn1", "delta_h_relative_to_the_lowest_isomer_listed_kcal_per_mol": 0.0}

**C10H18O2 (±0.2 kcal/mol)**

{"isomer": "CC(C)[C@H]1CC[C@@H](CCO)C1=O", "delta_h_relative_to_the_lowest_isomer_listed_kcal_per_mol": 0.8}
{"isomer": "CC(C)[C@H]1CC[C@H](CCO)C1=O", "delta_h_relative_to_the_lowest_isomer_listed_kcal_per_mol": 0.0}

**C11H10FNO2 (±0.2 kcal/mol)**

{"isomer": "C=C(/C=C\\c1ccc([N+](=O)[O-])cc1)CF", "delta_h_relative_to_the_lowest_isomer_listed_kcal_per_mol": 4.7}
{"isomer": "C=C(/C=C/c1ccc([N+](=O)[O-])cc1)CF", "delta_h_relative_to_the_lowest_isomer_listed_kcal_per_mol": 0.0}

**C13H11ClF3N5O (±0.3 kcal/mol)**

{"isomer": "O[C@]1(C(F)(F)F)CCC[C@H]1/N=N/c1nc(Cl)cc2ccnnc12", "delta_h_relative_to_the_lowest_isomer_listed_kcal_per_mol": 3.4}
{"isomer": "O[C@]1(C(F)(F)F)CCC[C@@H]1/N=N/c1nc(Cl)cc2ccnnc12", "delta_h_relative_to_the_lowest_isomer_listed_kcal_per_mol": 0.0}

**C7H15NO2 (±0.5 kcal/mol)**

{"isomer": "CCN1COC[C@H](OC)C1", "delta_h_relative_to_the_lowest_isomer_listed_kcal_per_mol": 45.9}
{"isomer": "CN(C)[C@H](C=O)CCCO", "delta_h_relative_to_the_lowest_isomer_listed_kcal_per_mol": 39.5}
{"isomer": "C=C(C)C[C@H](O)[C@H](O)CN", "delta_h_relative_to_the_lowest_isomer_listed_kcal_per_mol": 29.6}
{"isomer": "CC(=O)OC[C@H](C)N(C)C", "delta_h_relative_to_the_lowest_isomer_listed_kcal_per_mol": 21.4}
{"isomer": "OCC[C@H]1NCCC[C@H]1O", "delta_h_relative_to_the_lowest_isomer_listed_kcal_per_mol": 20.7}
{"isomer": "CO[C@H](C)CCNC(C)=O", "delta_h_relative_to_the_lowest_isomer_listed_kcal_per_mol": 14.3}
{"isomer": "COC(C)(C)CNC(C)=O", "delta_h_relative_to_the_lowest_isomer_listed_kcal_per_mol": 11.5}
{"isomer": "CC(=O)OCC[C@H](C)CN", "delta_h_relative_to_the_lowest_isomer_listed_kcal_per_mol": 9.7}
{"isomer": "CC(C)COC(=O)CCN", "delta_h_relative_to_the_lowest_isomer_listed_kcal_per_mol": 8.1}
{"isomer": "CC(=O)OC[C@H](N)C(C)C", "delta_h_relative_to_the_lowest_isomer_listed_kcal_per_mol": 7.3}
{"isomer": "NCCCCCCC(=O)O", "delta_h_relative_to_the_lowest_isomer_listed_kcal_per_mol": 4.4}
{"isomer": "CC(=O)NCC(C)(C)CO", "delta_h_relative_to_the_lowest_isomer_listed_kcal_per_mol": 0.0}

**C9H10N4O4 (±0.3 kcal/mol)**

{"isomer": "OCCN(O/C=N\\O)c1ccc2nnoc2c1", "delta_h_relative_to_the_lowest_isomer_listed_kcal_per_mol": 0.4}
{"isomer": "OCCN(O/C=N/O)c1ccc2nnoc2c1", "delta_h_relative_to_the_lowest_isomer_listed_kcal_per_mol": 0.0}

**C5H8SSi (±0.3 kcal/mol)**

{"isomer": "C#CCCC([SiH3])=S", "delta_h_relative_to_the_lowest_isomer_listed_kcal_per_mol": 65.1}
{"isomer": "[SiH3]Cc1cccs1", "delta_h_relative_to_the_lowest_isomer_listed_kcal_per_mol": 11.8}
{"isomer": "Cc1ccc([SiH3])s1", "delta_h_relative_to_the_lowest_isomer_listed_kcal_per_mol": 7.8}
{"isomer": "C[SiH2]c1cccs1", "delta_h_relative_to_the_lowest_isomer_listed_kcal_per_mol": 0.0}